Conformers of C=C/C=C(/C(=O)Br)c1ccncc1, computed (isolated molecules, atoms numbered as in the SMILES, hydrogens last, ±0.4 kJ/mol)

conformer,shape,ΔE (kJ/mol)
1,C1-C2-C3-C4 -177°; C3-C4-C5-O6 177°; C3-C4-C8-C9 -124°,0.00
2,C1-C2-C3-C4 -180°; C3-C4-C5-O6 180°; C3-C4-C8-C9 -89°,2.11
3,C1-C2-C3-C4 -33°; C3-C4-C5-O6 -177°; C3-C4-C8-C9 -62°,17.45
4,C1-C2-C3-C4 30°; C3-C4-C5-O6 15°; C3-C4-C8-C9 -112°,20.10